**Reaction energies (computed, isolated molecules, 298.15 K, ±0.5 kcal/mol)**

| reaction | type | ΔH (kcal/mol) | ΔG (kcal/mol) |
| --- | --- | --- | --- |
| COC=CCBr + chlorine, ClCl → ClCOC=CCBr + hydrogen chloride, Cl | chlorination of a saturated carbon | -29.3 | -28.6 |